Bond lengths and angles (calculated, gas phase, atoms numbered as in the SMILES, hydrogens last)

CN(C)c1ccsc1/C=N\O

| bond | length (Å) |
| --- | --- |
| C1-N2 | 1.452 |
| N2-C3 | 1.460 |
| N2-C4 | 1.411 |
| C4:C5 | 1.421 |
| C5:C6 | 1.368 |
| C6:S7 | 1.703 |
| S7:C8 | 1.723 |
| C8-C9 | 1.444 |
| C9=N10 | 1.284 |
| N10-O11 | 1.402 |
| C8:C4 | 1.388 |

| angle | value (degrees) |
| --- | --- |
| C1-N2-C3 | 110.7 |
| C1-N2-C4 | 114.3 |
| C3-N2-C4 | 113.5 |
| N2-C4-C5 | 125.7 |
| N2-C4-C8 | 122.0 |
| C5-C4-C8 | 112.4 |
| C4-C5-C6 | 112.0 |
| C5-C6-S7 | 112.7 |
| C6-S7-C8 | 91.9 |
| S7-C8-C9 | 125.9 |
| S7-C8-C4 | 111.0 |
| C9-C8-C4 | 122.8 |
| C8-C9-N10 | 130.2 |
| C9-N10-O11 | 111.0 |

CC(=O)N/C=C\C(=O)CC(F)(F)F

| bond | length (Å) |
| --- | --- |
| C1-C2 | 1.503 |
| C2=O3 | 1.209 |
| C2-N4 | 1.390 |
| N4-C5 | 1.361 |
| C5=C6 | 1.355 |
| C6-C7 | 1.450 |
| C7=O8 | 1.228 |
| C7-C9 | 1.521 |
| C9-C10 | 1.508 |
| C10-F11 | 1.339 |
| C10-F12 | 1.337 |
| C10-F13 | 1.334 |

| angle | value (degrees) |
| --- | --- |
| C1-C2-O3 | 124.2 |
| C1-C2-N4 | 113.9 |
| O3-C2-N4 | 121.8 |
| C2-N4-C5 | 122.0 |
| N4-C5-C6 | 124.1 |
| C5-C6-C7 | 122.4 |
| C6-C7-O8 | 123.5 |
| C6-C7-C9 | 117.7 |
| O8-C7-C9 | 118.8 |
| C7-C9-C10 | 112.7 |
| C9-C10-F11 | 112.1 |
| C9-C10-F12 | 110.7 |
| C9-C10-F13 | 111.8 |
| F11-C10-F12 | 107.1 |

COc1ccc([C@@H]2CCC=C[C@H]2C#N)cc1

| bond | length (Å) |
| --- | --- |
| C1-O2 | 1.414 |
| O2-C3 | 1.359 |
| C3:C4 | 1.397 |
| C4:C5 | 1.383 |
| C5:C6 | 1.400 |
| C6-C7 | 1.507 |
| C7-C8 | 1.528 |
| C8-C9 | 1.523 |
| C9-C10 | 1.499 |
| C10=C11 | 1.333 |
| C11-C12 | 1.511 |
| C12-C13 | 1.468 |
| C13#N14 | 1.156 |
| C6:C15 | 1.388 |
| C15:C16 | 1.395 |
| C16:C3 | 1.390 |
| C12-C7 | 1.543 |

| angle | value (degrees) |
| --- | --- |
| C1-O2-C3 | 116.8 |
| O2-C3-C4 | 115.7 |
| O2-C3-C16 | 124.6 |
| C4-C3-C16 | 119.7 |
| C3-C4-C5 | 120.1 |
| C4-C5-C6 | 121.2 |
| C5-C6-C7 | 121.4 |
| C5-C6-C15 | 117.9 |
| C7-C6-C15 | 120.7 |
| C6-C7-C8 | 113.5 |
| C6-C7-C12 | 111.3 |
| C8-C7-C12 | 108.6 |
| C7-C8-C9 | 110.9 |
| C8-C9-C10 | 111.6 |

CCNC(=O)[C@@H](N)S(C)(=O)=O

| bond | length (Å) |
| --- | --- |
| C1-C2 | 1.520 |
| C2-N3 | 1.452 |
| N3-C4 | 1.340 |
| C4=O5 | 1.223 |
| C4-C6 | 1.526 |
| C6-N7 | 1.444 |
| C6-S8 | 1.821 |
| S8-C9 | 1.760 |
| S8=O10 | 1.438 |
| S8=O11 | 1.437 |

| angle | value (degrees) |
| --- | --- |
| C1-C2-N3 | 112.0 |
| C2-N3-C4 | 121.5 |
| N3-C4-O5 | 124.5 |
| N3-C4-C6 | 114.7 |
| O5-C4-C6 | 120.8 |
| C4-C6-N7 | 113.3 |
| C4-C6-S8 | 111.3 |
| N7-C6-S8 | 107.2 |
| C6-S8-C9 | 108.7 |
| C6-S8-O10 | 104.9 |
| C6-S8-O11 | 106.0 |
| C9-S8-O10 | 108.0 |
| C9-S8-O11 | 109.4 |
| O10-S8-O11 | 119.3 |

CS(=O)(=O)CF

| bond | length (Å) |
| --- | --- |
| C1-S2 | 1.762 |
| S2=O3 | 1.432 |
| S2=O4 | 1.429 |
| S2-C5 | 1.791 |
| C5-F6 | 1.368 |

| angle | value (degrees) |
| --- | --- |
| C1-S2-O3 | 109.4 |
| C1-S2-O4 | 108.4 |
| C1-S2-C5 | 103.1 |
| O3-S2-O4 | 121.0 |
| O3-S2-C5 | 105.0 |
| O4-S2-C5 | 108.4 |
| S2-C5-F6 | 110.5 |